# Vibrations, computed (gas phase, harmonic)

## C[S@](=O)[C@@H]1C(=O)OC[C@H]1C1CC1, C8H12O3S

Frequencies (harmonic, cm-1): 45, 58, 74, 123, 135, 159, 217, 223, 260, 289, 309, 360, 375, 435, 537, 613, 687, 705, 758, 777, 816, 839, 854, 894, 932, 957, 965, 967, 1006, 1012, 1053, 1062, 1085, 1102, 1117, 1139, 1174, 1196, 1203, 1208, 1228, 1237, 1283, 1307, 1328, 1338, 1403, 1446, 1458, 1472, 1476, 1520, 1527, 1827, 3043, 3067, 3075, 3105, 3142, 3143, 3145, 3149, 3152, 3162, 3232, 3244
Zero-point energy: 510 kJ/mol
Entropy at 298.15 K (vibrations below 60 cm^-1 counted as 60): 459.6 J/(mol K)
Rotational constants (GHz): 1.105, 0.680, 0.517

## C[S@](=O)[C@@H]1C(=O)OC[C@@H]1C1CC1, C8H12O3S

Frequencies (harmonic, cm-1): 66, 84, 93, 129, 159, 169, 221, 231, 265, 271, 309, 360, 370, 464, 533, 587, 699, 718, 735, 765, 813, 840, 850, 915, 936, 955, 966, 973, 988, 1020, 1055, 1073, 1078, 1086, 1102, 1137, 1164, 1186, 1200, 1221, 1230, 1242, 1271, 1289, 1325, 1332, 1396, 1445, 1465, 1470, 1479, 1521, 1526, 1833, 3041, 3046, 3062, 3098, 3141, 3144, 3147, 3153, 3156, 3169, 3231, 3249
Zero-point energy: 510 kJ/mol
Entropy at 298.15 K (vibrations below 60 cm^-1 counted as 60): 451.1 J/(mol K)
Rotational constants (GHz): 1.027, 0.847, 0.530

## COC(=O)n1cnc(C(=O)O)c1[C@H](C)c1nnc[nH]1, C10H11N5O4

Frequencies (harmonic, cm-1): 31, 42, 61, 74, 92, 121, 141, 143, 160, 174, 198, 214, 231, 245, 269, 294, 319, 348, 354, 458, 484, 530, 592, 654, 665, 678, 713, 723, 736, 764, 776, 787, 795, 816, 844, 850, 880, 971, 974, 991, 1016, 1035, 1038, 1083, 1118, 1134, 1160, 1190, 1202, 1220, 1241, 1246, 1297, 1304, 1307, 1337, 1375, 1390, 1414, 1425, 1433, 1452, 1482, 1501, 1502, 1506, 1521, 1536, 1555, 1582, 1608, 1797, 1827, 3053, 3076, 3128, 3147, 3165, 3166, 3201, 3277, 3283, 3509, 3640
Zero-point energy: 596 kJ/mol
Entropy at 298.15 K (vibrations below 60 cm^-1 counted as 60): 553.5 J/(mol K)
Rotational constants (GHz): 0.442, 0.394, 0.238

## CC(C)[N@]1C[C@H]1[C@H]1CO1, C7H13NO

Frequencies (harmonic, cm-1): 54, 92, 120, 170, 223, 252, 286, 303, 345, 384, 455, 490, 551, 777, 816, 858, 907, 916, 937, 940, 962, 972, 1041, 1068, 1101, 1114, 1119, 1155, 1170, 1173, 1206, 1219, 1228, 1267, 1281, 1351, 1371, 1378, 1408, 1420, 1486, 1490, 1494, 1503, 1515, 1516, 1544, 2938, 3037, 3040, 3109, 3111, 3115, 3118, 3120, 3123, 3125, 3145, 3205, 3208
Zero-point energy: 507 kJ/mol
Entropy at 298.15 K (vibrations below 60 cm^-1 counted as 60): 402.6 J/(mol K)
Rotational constants (GHz): 3.588, 0.897, 0.764